**Geometry (calculated, gas phase, Å, at the energy minimum)**

**c1cc2scc(Oc3ccsc3)c2cn1, C11H7NOS2**

Rotational constants (GHz): 1.331, 0.251, 0.223

22
c1cc2scc(Oc3ccsc3)c2cn1 C11H7NOS2
C 2.076 -3.330 1.331
C 2.729 -2.112 1.322
C 2.027 -1.022 0.809
S 2.535 0.621 0.653
C 1.013 1.074 -0.049
C 0.164 0.021 -0.153
O -1.097 0.004 -0.668
C -1.645 1.234 -0.956
C -2.013 2.182 0.038
C -2.588 3.285 -0.522
S -2.684 3.165 -2.227
C -1.939 1.626 -2.228
C 0.721 -1.207 0.336
C 0.163 -2.490 0.395
N 0.820 -3.532 0.880
H 2.578 -4.206 1.718
H 3.737 -2.020 1.699
H 0.837 2.092 -0.349
H -1.859 2.038 1.095
H -2.971 4.157 -0.020
H -1.759 1.082 -3.139
H -0.844 -2.661 0.036

**C1CC[C@]23CCCSCC[C@H]2CCO[C@H]3C1, C14H24OS**

Rotational constants (GHz): 0.744, 0.410, 0.329

40
C1CC[C@]23CCCSCC[C@H]2CCO[C@H]3C1 C14H24OS
C -0.926 -1.875 -2.603
C -0.179 -0.552 -2.724
C 0.710 -0.306 -1.506
C -0.069 -0.306 -0.183
C -1.083 0.857 -0.111
C -0.720 2.218 -0.707
C 0.427 2.995 -0.064
S 0.400 2.959 1.745
C 1.789 1.848 2.100
C 2.014 0.649 1.183
C 0.906 -0.405 1.027
C 0.134 -0.635 2.327
C -0.798 -1.829 2.200
O -1.627 -1.738 1.055
C -0.849 -1.646 -0.124
C -1.742 -1.920 -1.316
H -0.201 -2.695 -2.598
H -1.573 -2.031 -3.466
H -0.903 0.259 -2.828
H 0.431 -0.545 -3.629
H 1.469 -1.097 -1.463
H 1.252 0.633 -1.629
H -1.380 1.008 0.924
H -1.993 0.544 -0.622
H -0.510 2.133 -1.776
H -1.621 2.832 -0.626
H 0.372 4.040 -0.365
H 1.398 2.629 -0.388
H 1.609 1.515 3.122
H 2.705 2.440 2.113
H 2.344 0.988 0.201
H 2.883 0.138 1.609
H 1.451 -1.337 0.826
H -0.437 0.255 2.591
H 0.835 -0.825 3.145
H -1.465 -1.904 3.056
H -0.207 -2.753 2.139
H -0.090 -2.447 -0.100
H -2.201 -2.899 -1.177
H -2.556 -1.194 -1.356